Conformers, calculated (gas phase, atoms numbered as in the SMILES, hydrogens last, ±0.1 kcal/mol)

C=C[C@@H](O)Cc1nc(C=O)cc2csnc12:

| conformer | shape | ΔE (kcal/mol) |
| --- | --- | --- |
| 1 | C1-C2-C3-O4 -2°; C2-C3-O4-H21 87°; C2-C3-C5-C6 -58°; C3-C5-C6-N7 -65°; N7-C8-C9-O10 -180°; hydrogen bond O4-H···N7 2.05 Å | 0.00 |
| 2 | C1-C2-C3-O4 128°; C2-C3-O4-H21 -179°; C2-C3-C5-C6 177°; C3-C5-C6-N7 14°; N7-C8-C9-O10 180°; hydrogen bond O4-H···N7 2.06 Å | 0.64 |
| 3 | C1-C2-C3-O4 0°; C2-C3-O4-H21 80°; C2-C3-C5-C6 -39°; C3-C5-C6-N7 116°; N7-C8-C9-O10 180°; hydrogen bond O4-H···N15 1.95 Å | 0.88 |
| 4 | C1-C2-C3-O4 124°; C2-C3-O4-H21 84°; C2-C3-C5-C6 -57°; C3-C5-C6-N7 -55°; N7-C8-C9-O10 -180°; hydrogen bond O4-H···N7 2.03 Å | 1.52 |
| 5 | C1-C2-C3-O4 122°; C2-C3-O4-H21 -53°; C2-C3-C5-C6 62°; C3-C5-C6-N7 79°; N7-C8-C9-O10 -179° | 1.64 |

CC(C)c1nnc2c(n1)SCN2C(=O)Nc1cccc2nc[nH]c12:

| conformer | shape | ΔE (kcal/mol) |
| --- | --- | --- |
| 1 | C1-C2-C4-N5 -118°; C11-N12-C13-O14 0°; N12-C13-N15-C16 -177°; C13-N15-C16-C17 166°; hydrogen bond N15-H···N6 1.86 Å; hydrogen bond N23-H···O14 1.89 Å | 0.00 |
| 2 | C1-C2-C4-N5 109°; C11-N12-C13-O14 1°; N12-C13-N15-C16 177°; C13-N15-C16-C17 -163°; hydrogen bond N15-H···N6 1.86 Å; hydrogen bond N23-H···O14 1.90 Å | 0.47 |
| 3 | C1-C2-C4-N5 107°; C11-N12-C13-O14 0°; N12-C13-N15-C16 -179°; C13-N15-C16-C17 -178°; hydrogen bond N15-H···N6 1.85 Å; hydrogen bond N23-H···O14 1.88 Å | 0.49 |
| 4 | C1-C2-C4-N5 58°; C11-N12-C13-O14 0°; N12-C13-N15-C16 -180°; C13-N15-C16-C17 179°; hydrogen bond N15-H···N6 1.86 Å; hydrogen bond N23-H···O14 1.87 Å | 0.99 |